Bond dissociation enthalpy by substituent, computed (gas phase, 298.15 K, machine-learned potential, ±0.5 kcal/mol)

{"substituent": "2-hydroxyethyl", "molecule": "OCCC1=CC1c1cccs1", "product": "OCCC1=[C]C1c1cccs1 + [H]", "bond_dissociation_enthalpy_kcal_per_mol": 104.7}
{"substituent": "H", "molecule": "C1=CC1c1cccs1", "product": "[C]1=CC1c1cccs1 + [H]", "bond_dissociation_enthalpy_kcal_per_mol": 105.5}
{"substituent": "cyano", "molecule": "N#CC1=CC1c1cccs1", "product": "N#CC1=[C]C1c1cccs1 + [H]", "bond_dissociation_enthalpy_kcal_per_mol": 105.6}
{"substituent": "4-nitrophenyl", "molecule": "O=[N+]([O-])c1ccc(C2=CC2c2cccs2)cc1", "product": "O=[N+]([O-])c1ccc(C2=[C]C2c2cccs2)cc1 + [H]", "bond_dissociation_enthalpy_kcal_per_mol": 105.6}
{"substituent": "chloromethyl", "molecule": "ClCC1=CC1c1cccs1", "product": "ClCC1=[C]C1c1cccs1 + [H]", "bond_dissociation_enthalpy_kcal_per_mol": 106.2}